Bonds broken and formed, computed (gas phase, 298.15 K, bond dissociation enthalpies in kcal/mol, machine-learned potential, ±0.5 kcal/mol):

COC1CC=CC(=O)C1 + hydrogen chloride (Cl) -> COC1(Cl)CC=CC(=O)C1 + hydrogen ([H][H]); broken C-H in COC1CC=CC(=O)C1 94.8, Cl-H in hydrogen chloride (Cl) 103.0; formed C-Cl in COC1(Cl)CC=CC(=O)C1 83.8, H-H in hydrogen ([H][H]) 104.1; ΔH 197.8 - 187.9 = 9.9 kcal/mol